# Enthalpies of homolysis of C=CC=CC(=O)Cc1ccccc1 (calculated, gas phase, 298.15 K, machine-learned potential, ±0.6 kcal/mol)

| bond | radicals formed | enthalpy of homolysis (kcal/mol) |
| --- | --- | --- |
| C-C | C=CC=C[C]=O + [CH2]c1ccccc1 | 71.1 |
| C-H | C=CC=CC(=O)[CH]c1ccccc1 + [H] | 83.0 |
| C-C | [CH2]C(=O)C=CC=C + [c]1ccccc1 | 96.4 |
| C-H | C=[C]C=CC(=O)Cc1ccccc1 + [H] | 97.3 |
| C-C | [CH]=CC=C + O=[C]Cc1ccccc1 | 97.9 |
| C-H | C=C[C]=CC(=O)Cc1ccccc1 + [H] | 100.8 |
| C-H | C=CC=[C]C(=O)Cc1ccccc1 + [H] | 110.9 |
| C-H | [CH]=CC=CC(=O)Cc1ccccc1 + [H] | 112.1 |
| C-H | C=CC=CC(=O)Cc1[c]cccc1 + [H] | 112.4 |
| C-H | C=CC=CC(=O)Cc1c[c]ccc1 + [H] | 112.6 |
| C-H | C=CC=CC(=O)Cc1cc[c]cc1 + [H] | 113.0 |
| C-C | [CH]=C + [CH]=CC(=O)Cc1ccccc1 | 116.8 |